Calculated bond dissociation enthalpies (gas phase, 298.15 K, ±3 kJ/mol)

**Clc1ccc2c(c1)SCS2**

bond	radicals formed	bond dissociation enthalpy (kJ/mol)
C-H	Clc1[c]cc2c(c1)SCS2 + [H]	481.2
C-H	Clc1[c]c2c(cc1)SCS2 + [H]	481.2
C-H	Clc1c[c]c2c(c1)SCS2 + [H]	474.7
C-Cl	[Cl] + [c]1ccc2c(c1)SCS2	405.2
C-H	Clc1ccc2c(c1)S[CH]S2 + [H]	357.1

**Clc1ccc2cnc3c(c2c1)CC3COc1cc[nH]c1**

bond	radicals formed	bond dissociation enthalpy (kJ/mol)
C-H	Clc1ccc2cnc3c(c2c1)CC3COc1[c]c[nH]c1 + [H]	505.1
C-H	Clc1ccc2cnc3c(c2c1)CC3COc1c[c][nH]c1 + [H]	500.3
C-H	Clc1ccc2cnc3c(c2c1)CC3COc1[c][nH]cc1 + [H]	492.2
C-H	Clc1[c]c2c3c(ncc2cc1)C(COc1cc[nH]c1)C3 + [H]	482.2
C-H	Clc1[c]cc2cnc3c(c2c1)CC3COc1cc[nH]c1 + [H]	479.7
C-H	Clc1c[c]c2cnc3c(c2c1)CC3COc1cc[nH]c1 + [H]	474.3
C-H	Clc1ccc2[c]nc3c(c2c1)CC3COc1cc[nH]c1 + [H]	447.9
C-O	[O]CC1Cc2c1ncc1ccc(Cl)cc21 + [c]1cc[nH]c1	438.5
C-Cl	[Cl] + [c]1ccc2cnc3c(c2c1)CC3COc1cc[nH]c1	404.6
C-H	Clc1ccc2cnc3c(c2c1)CC3[CH]Oc1cc[nH]c1 + [H]	401.3
C-H	Clc1ccc2cnc3c(c2c1)[CH]C3COc1cc[nH]c1 + [H]	382.3
C-H	Clc1ccc2cnc3c(c2c1)C[C]3COc1cc[nH]c1 + [H]	380.2
N-H	Clc1ccc2cnc3c(c2c1)CC3COC1=C[N]C=C1 + [H]	368.3
C-C	Clc1ccc2cnc3c(c2c1)C[CH]3 + [CH2]Oc1cc[nH]c1	341.4
C-O	[CH2]C1Cc2c1ncc1ccc(Cl)cc21 + [O]c1cc[nH]c1	252.3

**Clc1ccc2csnc2c1NCc1ncnc2ccccc12**

bond	radicals formed	bond dissociation enthalpy (kJ/mol)
C-H	Clc1ccc2[c]snc2c1NCc1ncnc2ccccc12 + [H]	493.0
C-H	Clc1ccc2csnc2c1NCc1ncnc2[c]cccc12 + [H]	482.0
C-H	Clc1c[c]c2csnc2c1NCc1ncnc2ccccc12 + [H]	479.4
C-H	Clc1[c]cc2csnc2c1NCc1ncnc2ccccc12 + [H]	476.8
C-H	Clc1ccc2csnc2c1NCc1ncnc2cc[c]cc12 + [H]	473.6
C-H	Clc1ccc2csnc2c1NCc1ncnc2ccc[c]c12 + [H]	471.8
C-H	Clc1ccc2csnc2c1NCc1ncnc2c[c]ccc12 + [H]	471.7
C-H	Clc1ccc2csnc2c1NCc1n[c]nc2ccccc12 + [H]	455.2
C-N	Clc1[c]c2nscc2cc1 + [NH]Cc1ncnc2ccccc12	446.9
C-Cl	[Cl] + [c]1ccc2csnc2c1NCc1ncnc2ccccc12	401.0
C-C	[CH2]Nc1c(Cl)ccc2csnc12 + [c]1ncnc2ccccc12	375.7
N-H	Clc1ccc2csnc2c1[N]Cc1ncnc2ccccc12 + [H]	372.3
C-H	Clc1ccc2csnc2c1N[CH]c1ncnc2ccccc12 + [H]	306.5
C-N	[NH]c1c(Cl)ccc2csnc12 + [CH2]c1ncnc2ccccc12	252.6